## Calculated conformers (isolated molecules, atoms numbered as in the SMILES, hydrogens last, machine-learned potential, ±0.1 kcal/mol)

### CC(=O)[C@H](C=O)/C=C/c1ccc(C#N)cc1

{"conformer": "1", "shape": "C1-C2-C4-C5 -91°; C2-C4-C5-O6 102°; C2-C4-C7-C8 -137°; C7-C8-C9-C10 -13°", "energy_above_the_lowest_kcal_per_mol": 0.00}
{"conformer": "2", "shape": "C1-C2-C4-C5 -78°; C2-C4-C5-O6 1°; C2-C4-C7-C8 -142°; C7-C8-C9-C10 179°", "energy_above_the_lowest_kcal_per_mol": 0.57}
{"conformer": "3", "shape": "C1-C2-C4-C5 -139°; C2-C4-C5-O6 132°; C2-C4-C7-C8 36°; C7-C8-C9-C10 165°", "energy_above_the_lowest_kcal_per_mol": 0.66}

### CC(=O)[C@H](C=O)/C=C\c1ccc(C#N)cc1

{"conformer": "1", "shape": "C1-C2-C4-C5 -119°; C2-C4-C5-O6 129°; C2-C4-C7-C8 -139°; C7-C8-C9-C10 -38°", "energy_above_the_lowest_kcal_per_mol": 0.00}
{"conformer": "2", "shape": "C1-C2-C4-C5 -124°; C2-C4-C5-O6 134°; C2-C4-C7-C8 -136°; C7-C8-C9-C10 141°", "energy_above_the_lowest_kcal_per_mol": 0.02}
{"conformer": "3", "shape": "C1-C2-C4-C5 60°; C2-C4-C5-O6 -97°; C2-C4-C7-C8 -98°; C7-C8-C9-C10 34°", "energy_above_the_lowest_kcal_per_mol": 1.10}
{"conformer": "4", "shape": "C1-C2-C4-C5 -81°; C2-C4-C5-O6 86°; C2-C4-C7-C8 -109°; C7-C8-C9-C10 46°", "energy_above_the_lowest_kcal_per_mol": 1.79}

### N#CCCOC(=S)CC(F)F

{"conformer": "1", "shape": "C2-C3-C4-O5 63°; C3-C4-O5-C6 180°; C4-O5-C6-S7 0°; O5-C6-C8-C9 110°; C6-C8-C9-F10 -64°", "energy_above_the_lowest_kcal_per_mol": 0.00}
{"conformer": "2", "shape": "C2-C3-C4-O5 -175°; C3-C4-O5-C6 -84°; C4-O5-C6-S7 -2°; O5-C6-C8-C9 -107°; C6-C8-C9-F10 60°", "energy_above_the_lowest_kcal_per_mol": 0.11}
{"conformer": "3", "shape": "C2-C3-C4-O5 -55°; C3-C4-O5-C6 -82°; C4-O5-C6-S7 -5°; O5-C6-C8-C9 -65°; C6-C8-C9-F10 180°", "energy_above_the_lowest_kcal_per_mol": 0.23}
{"conformer": "4", "shape": "C2-C3-C4-O5 -180°; C3-C4-O5-C6 -179°; C4-O5-C6-S7 -1°; O5-C6-C8-C9 -106°; C6-C8-C9-F10 63°", "energy_above_the_lowest_kcal_per_mol": 0.29}
{"conformer": "5", "shape": "C2-C3-C4-O5 -59°; C3-C4-O5-C6 -180°; C4-O5-C6-S7 4°; O5-C6-C8-C9 62°; C6-C8-C9-F10 -179°", "energy_above_the_lowest_kcal_per_mol": 0.47}

18
N#CCCOC(=S)CC(F)F conformer 1, 0.00 kcal/mol
N 1.8916 -0.9256 3.3663
C 1.7892 -0.0032 2.6780
C 1.6665 1.1534 1.7908
C 1.5292 0.7435 0.3379
O 0.3063 0.0097 0.2374
C -0.0383 -0.4602 -0.9586
S 0.8091 -0.2688 -2.3356
C -1.3568 -1.1784 -0.8799
C -2.4322 -0.3927 -1.5933
F -2.6222 0.7976 -0.9649
F -3.6021 -1.0734 -1.5265
H 2.5535 1.7759 1.9018
H 0.8025 1.7417 2.0957
H 1.4778 1.6172 -0.3094
H 2.3539 0.1135 0.0083
H -1.6579 -1.3115 0.1573
H -1.2684 -2.1463 -1.3678
H -2.2017 -0.1925 -2.6376

18
N#CCCOC(=S)CC(F)F conformer 2, 0.11 kcal/mol
N 2.6465 3.7440 -1.0210
C 1.8448 2.9316 -0.8401
C 0.8647 1.8699 -0.6261
C 1.5294 0.5071 -0.7767
O 0.5344 -0.5181 -0.6811
C 0.1608 -0.9448 0.5239
S 0.7582 -0.4531 1.9575
C -0.9544 -1.9445 0.3906
C -2.2603 -1.3300 0.8405
F -2.5482 -0.2481 0.0682
F -3.2600 -2.2266 0.6659
H 0.4422 1.9691 0.3723
H 0.0606 1.9719 -1.3532
H 1.9581 0.3897 -1.7669
H 2.2900 0.3562 -0.0139
H -1.0623 -2.2592 -0.6454
H -0.7524 -2.8042 1.0247
H -2.2520 -1.0109 1.8807

18
N#CCCOC(=S)CC(F)F conformer 3, 0.23 kcal/mol
N 1.8586 -2.4528 0.6027
C 2.0313 -1.3120 0.5363
C 2.1987 0.1392 0.4682
C 1.1257 0.8507 1.2797
O -0.1729 0.4400 0.8444
C -0.7120 1.0174 -0.2367
S -0.0894 2.2604 -1.0774
C -1.9936 0.3102 -0.5713
C -1.7303 -1.1266 -0.9716
F -2.9132 -1.7222 -1.2630
F -0.9746 -1.1539 -2.0987
H 3.1814 0.4069 0.8552
H 2.1488 0.4553 -0.5726
H 1.1695 0.5624 2.3255
H 1.2267 1.9280 1.1726
H -2.6375 0.2981 0.3084
H -2.4959 0.8140 -1.3911
H -1.2215 -1.7149 -0.2107

18
N#CCCOC(=S)CC(F)F conformer 4, 0.29 kcal/mol
N 3.9961 -2.5552 -1.2456
C 3.1177 -1.8073 -1.3100
C 1.9910 -0.8787 -1.3652
C 1.0262 -1.1483 -0.2243
O -0.0251 -0.1913 -0.3829
C -1.0100 -0.2012 0.5137
S -1.1405 -1.2221 1.7734
C -1.9887 0.9048 0.2316
C -1.8253 2.0203 1.2382
F -0.5863 2.5655 1.1223
F -2.7224 2.9993 0.9690
H 2.3657 0.1418 -1.3038
H 1.4831 -0.9937 -2.3212
H 1.4969 -1.0123 0.7480
H 0.6118 -2.1543 -0.2678
H -1.8295 1.3166 -0.7633
H -3.0017 0.5208 0.3198
H -1.9591 1.6953 2.2681

### CC(=O)CC(=O)[C@H](O)C=O

{"conformer": "1", "shape": "C1-C2-C4-C5 -162°; C2-C4-C5-O6 -116°; C4-C5-C7-O8 13°; C5-C7-O8-H17 -132°; C5-C7-C9-O10 136°; hydrogen bond O8-H···O10 2.01 Å", "energy_above_the_lowest_kcal_per_mol": 0.00}
{"conformer": "2", "shape": "C1-C2-C4-C5 -157°; C2-C4-C5-O6 -134°; C4-C5-C7-O8 173°; C5-C7-O8-H17 6°; C5-C7-C9-O10 -58°; hydrogen bond O8-H···O6 1.99 Å", "energy_above_the_lowest_kcal_per_mol": 1.37}
{"conformer": "3", "shape": "C1-C2-C4-C5 156°; C2-C4-C5-O6 118°; C4-C5-C7-O8 -5°; C5-C7-O8-H17 -127°; C5-C7-C9-O10 128°; hydrogen bond O8-H···O10 2.02 Å", "energy_above_the_lowest_kcal_per_mol": 1.45}
{"conformer": "4", "shape": "C1-C2-C4-C5 171°; C2-C4-C5-O6 94°; C4-C5-C7-O8 173°; C5-C7-O8-H17 4°; C5-C7-C9-O10 -77°; hydrogen bond O8-H···O6 1.99 Å", "energy_above_the_lowest_kcal_per_mol": 1.63}

18
CC(=O)CC(=O)[C@H](O)C=O conformer 1, 0.00 kcal/mol
C -0.0856 -0.5172 2.5601
C 0.4810 -0.2607 1.1954
O 1.0461 -1.1141 0.5464
C 0.3281 1.1423 0.6377
C 0.5290 1.1091 -0.8539
O 1.4377 1.6649 -1.4222
C -0.4708 0.2919 -1.6624
O -1.5972 -0.0757 -0.9251
C 0.2150 -0.9416 -2.2260
O -0.3377 -2.0113 -2.1786
H 0.2138 -1.4995 2.9105
H 0.2416 0.2526 3.2586
H -1.1733 -0.4612 2.5006
H -0.6600 1.5308 0.8834
H 1.0863 1.7887 1.0803
H -0.7366 0.9174 -2.5240
H -1.7164 -1.0230 -1.0935
H 1.1993 -0.7935 -2.6872

18
CC(=O)CC(=O)[C@H](O)C=O conformer 2, 1.37 kcal/mol
C 1.4645 0.4359 -2.1967
C 0.5680 -0.4029 -1.3352
O 0.8185 -1.5503 -1.0433
C -0.7131 0.2636 -0.8605
C -1.2993 -0.3352 0.3903
O -2.4762 -0.5957 0.4968
C -0.3936 -0.5975 1.5934
O -1.1433 -1.0113 2.6934
C 0.4182 0.6329 1.9565
O 1.1700 1.1840 1.1899
H 1.8786 1.2348 -1.5804
H 0.8939 0.9013 -3.0005
H 2.2656 -0.1713 -2.6047
H -1.4600 0.1841 -1.6518
H -0.5251 1.3237 -0.6848
H 0.3172 -1.3677 1.2736
H -2.0513 -1.1088 2.3730
H 0.2674 0.9805 2.9910

18
CC(=O)CC(=O)[C@H](O)C=O conformer 3, 1.45 kcal/mol
C 1.9710 -1.8777 -0.5568
C 0.8769 -1.3527 0.3251
O -0.0359 -2.0384 0.7248
C 0.9635 0.1141 0.7228
C -0.4069 0.6298 1.0718
O -0.7163 1.0412 2.1636
C -1.4482 0.6034 -0.0496
O -0.9155 0.1914 -1.2727
C -2.0617 1.9817 -0.1747
O -2.0999 2.5378 -1.2460
H 1.8699 -1.4179 -1.5405
H 2.9475 -1.5979 -0.1620
H 1.8928 -2.9562 -0.6462
H 1.6029 0.2074 1.6006
H 1.3916 0.6955 -0.0936
H -2.2320 -0.0813 0.2957
H -1.1507 0.8838 -1.9076
H -2.4490 2.4360 0.7451

18
CC(=O)CC(=O)[C@H](O)C=O conformer 4, 1.63 kcal/mol
C 1.4382 1.5191 1.7293
C 0.2959 0.7046 1.1990
O -0.1919 -0.2212 1.8047
C -0.2160 1.0893 -0.1849
C -1.1988 0.0596 -0.6665
O -2.3917 0.1638 -0.5074
C -0.6654 -1.1768 -1.3893
O -1.6897 -2.0895 -1.6159
C 0.4708 -1.8253 -0.6149
O 1.5886 -1.3731 -0.6053
H 1.5843 1.3075 2.7834
H 2.3366 1.2413 1.1754
H 1.2667 2.5830 1.5712
H -0.7202 2.0531 -0.1130
H 0.6341 1.1837 -0.8611
H -0.2320 -0.8159 -2.3312
H -2.4999 -1.6629 -1.3011
H 0.1902 -2.7403 -0.0723

### C=C[C@H](S)C[C@@H](C=C)C(=C)C

{"conformer": "1", "shape": "C1-C2-C3-S4 -120°; C2-C3-S4-H16 55°; C2-C3-C5-C6 -62°; C3-C5-C6-C7 175°; C5-C6-C7-C8 -121°", "energy_above_the_lowest_kcal_per_mol": 0.00}
{"conformer": "2", "shape": "C1-C2-C3-S4 -115°; C2-C3-S4-H16 -167°; C2-C3-C5-C6 -62°; C3-C5-C6-C7 175°; C5-C6-C7-C8 -121°", "energy_above_the_lowest_kcal_per_mol": 1.00}
{"conformer": "3", "shape": "C1-C2-C3-S4 118°; C2-C3-S4-H16 55°; C2-C3-C5-C6 -174°; C3-C5-C6-C7 62°; C5-C6-C7-C8 -117°", "energy_above_the_lowest_kcal_per_mol": 1.62}
{"conformer": "4", "shape": "C1-C2-C3-S4 -116°; C2-C3-S4-H16 -68°; C2-C3-C5-C6 -58°; C3-C5-C6-C7 176°; C5-C6-C7-C8 2°", "energy_above_the_lowest_kcal_per_mol": 2.09}
{"conformer": "5", "shape": "C1-C2-C3-S4 1°; C2-C3-S4-H16 -64°; C2-C3-C5-C6 -163°; C3-C5-C6-C7 72°; C5-C6-C7-C8 9°", "energy_above_the_lowest_kcal_per_mol": 2.19}

### N[C@H]1[C@H](Cl)[C@@]2(C(=O)CO)C[C@H]([N+](=O)[O-])C[C@@]12CC[N+](=O)[O-]

{"conformer": "1", "shape": "H22-N1-C2-C3 -179°; C3-C5-C6-O7 -82°; C5-C6-C8-O9 -175°; C6-C8-O9-H28 2°; C10-C11-N12-O13 -61°; hydrogen bond N1-H···O21 2.20 Å; hydrogen bond O9-H···O7 2.02 Å", "energy_above_the_lowest_kcal_per_mol": 0.00}
{"conformer": "2", "shape": "H22-N1-C2-C3 51°; C3-C5-C6-O7 -75°; C5-C6-C8-O9 -174°; C6-C8-O9-H28 -7°; C10-C11-N12-O13 -72°; hydrogen bond O9-H···O7 2.05 Å", "energy_above_the_lowest_kcal_per_mol": 0.78}
{"conformer": "3", "shape": "H22-N1-C2-C3 -179°; C3-C5-C6-O7 -83°; C5-C6-C8-O9 -176°; C6-C8-O9-H28 3°; C10-C11-N12-O13 -58°; hydrogen bond O9-H···O7 2.03 Å", "energy_above_the_lowest_kcal_per_mol": 0.78}
{"conformer": "4", "shape": "H22-N1-C2-C3 -167°; C3-C5-C6-O7 -70°; C5-C6-C8-O9 -177°; C6-C8-O9-H28 5°; C10-C11-N12-O13 -151°; hydrogen bond O9-H···O7 2.02 Å", "energy_above_the_lowest_kcal_per_mol": 1.70}
{"conformer": "5", "shape": "H22-N1-C2-C3 -168°; C3-C5-C6-O7 141°; C5-C6-C8-O9 -18°; C6-C8-O9-H28 88°; C10-C11-N12-O13 -65°", "energy_above_the_lowest_kcal_per_mol": 3.69}